**Conformers, calculated (gas phase, atoms numbered as in the SMILES, hydrogens last, ±0.4 kJ/mol)**

OCCNCC(F)(F)F:

conformer	shape	ΔE (kJ/mol)
1	H10-O1-C2-C3 44°; O1-C2-C3-N4 -58°; C2-C3-N4-C5 161°; C3-N4-C5-C6 68°; N4-C5-C6-F7 -67°; hydrogen bond O1-H···N4 2.28 Å	0.0
2	H10-O1-C2-C3 43°; O1-C2-C3-N4 -59°; C2-C3-N4-C5 169°; C3-N4-C5-C6 -175°; N4-C5-C6-F7 -176°	2.9
3	H10-O1-C2-C3 38°; O1-C2-C3-N4 -54°; C2-C3-N4-C5 -79°; C3-N4-C5-C6 -76°; N4-C5-C6-F7 -52°; hydrogen bond O1-H···N4 2.23 Å	3.2
4	H10-O1-C2-C3 41°; O1-C2-C3-N4 -55°; C2-C3-N4-C5 -83°; C3-N4-C5-C6 171°; N4-C5-C6-F7 57°; hydrogen bond O1-H···N4 2.25 Å	3.2
5	H10-O1-C2-C3 81°; O1-C2-C3-N4 -57°; C2-C3-N4-C5 -160°; C3-N4-C5-C6 -65°; N4-C5-C6-F7 -171°	7.4

OCCNCF:

conformer	shape	ΔE (kJ/mol)
1	H7-O1-C2-C3 -62°; O1-C2-C3-N4 74°; C2-C3-N4-C5 -76°; C3-N4-C5-F6 73°	0.0
2	H7-O1-C2-C3 43°; O1-C2-C3-N4 -59°; C2-C3-N4-C5 163°; C3-N4-C5-F6 61°	0.1
3	H7-O1-C2-C3 71°; O1-C2-C3-N4 60°; C2-C3-N4-C5 -177°; C3-N4-C5-F6 62°	4.2
4	H7-O1-C2-C3 -165°; O1-C2-C3-N4 61°; C2-C3-N4-C5 82°; C3-N4-C5-F6 -64°	4.5
5	H7-O1-C2-C3 72°; O1-C2-C3-N4 58°; C2-C3-N4-C5 90°; C3-N4-C5-F6 -61°	7.5

OCCNCS:

conformer	shape	ΔE (kJ/mol)
1	H7-O1-C2-C3 -43°; O1-C2-C3-N4 59°; C2-C3-N4-C5 -167°; C3-N4-C5-S6 -64°; N4-C5-S6-H15 75°; hydrogen bond O1-H···N4 2.30 Å	0.0
2	H7-O1-C2-C3 -39°; O1-C2-C3-N4 55°; C2-C3-N4-C5 81°; C3-N4-C5-S6 62°; N4-C5-S6-H15 74°; hydrogen bond O1-H···N4 2.25 Å	2.1
3	H7-O1-C2-C3 -67°; O1-C2-C3-N4 -60°; C2-C3-N4-C5 174°; C3-N4-C5-S6 -64°; N4-C5-S6-H15 79°	5.8
4	H7-O1-C2-C3 42°; O1-C2-C3-N4 -58°; C2-C3-N4-C5 170°; C3-N4-C5-S6 175°; N4-C5-S6-H15 62°; hydrogen bond O1-H···N4 2.27 Å	6.8
5	H7-O1-C2-C3 38°; O1-C2-C3-N4 -54°; C2-C3-N4-C5 -82°; C3-N4-C5-S6 -172°; N4-C5-S6-H15 -62°; hydrogen bond O1-H···N4 2.22 Å	7.9

OCCNCc1ccccc1:

conformer	shape	ΔE (kJ/mol)
1	H12-O1-C2-C3 -40°; O1-C2-C3-N4 57°; C2-C3-N4-C5 -171°; C3-N4-C5-C6 -61°; N4-C5-C6-C7 -80°; hydrogen bond O1-H···N4 2.25 Å	0.0
2	H12-O1-C2-C3 -41°; O1-C2-C3-N4 58°; C2-C3-N4-C5 -171°; C3-N4-C5-C6 -175°; N4-C5-C6-C7 115°; hydrogen bond O1-H···N4 2.26 Å	0.2
3	H12-O1-C2-C3 -35°; O1-C2-C3-N4 53°; C2-C3-N4-C5 81°; C3-N4-C5-C6 174°; N4-C5-C6-C7 -108°; hydrogen bond O1-H···N4 2.18 Å	0.6
4	H12-O1-C2-C3 -35°; O1-C2-C3-N4 51°; C2-C3-N4-C5 78°; C3-N4-C5-C6 59°; N4-C5-C6-C7 -103°; hydrogen bond O1-H···N4 2.17 Å	0.7
5	H12-O1-C2-C3 -171°; O1-C2-C3-N4 63°; C2-C3-N4-C5 -176°; C3-N4-C5-C6 -73°; N4-C5-C6-C7 -46°	3.8

OCNCBr:

conformer	shape	ΔE (kJ/mol)
1	H6-O1-C2-N3 60°; O1-C2-N3-C4 -86°; C2-N3-C4-Br5 64°	0.0
2	H6-O1-C2-N3 -57°; O1-C2-N3-C4 -71°; C2-N3-C4-Br5 -68°	7.1
3	H6-O1-C2-N3 -55°; O1-C2-N3-C4 165°; C2-N3-C4-Br5 64°	9.0
4	H6-O1-C2-N3 95°; O1-C2-N3-C4 -55°; C2-N3-C4-Br5 -58°	13.5
5	H6-O1-C2-N3 -44°; O1-C2-N3-C4 -51°; C2-N3-C4-Br5 82°	14.7

OCNCCl:

conformer	shape	ΔE (kJ/mol)
1	H6-O1-C2-N3 59°; O1-C2-N3-C4 -83°; C2-N3-C4-Cl5 63°	0.0
2	H6-O1-C2-N3 56°; O1-C2-N3-C4 73°; C2-N3-C4-Cl5 67°	6.6
3	H6-O1-C2-N3 -54°; O1-C2-N3-C4 165°; C2-N3-C4-Cl5 63°	8.5
4	H6-O1-C2-N3 -99°; O1-C2-N3-C4 59°; C2-N3-C4-Cl5 58°	14.9
5	H6-O1-C2-N3 161°; O1-C2-N3-C4 -62°; C2-N3-C4-Cl5 -82°	23.4